Computed interaction energies (isolated molecules, molecules kept rigid in the shapes that they have in contact, zero with the same shapes far apart, machine-learned potential, ±0.4 kJ/mol):

**C[C@@H](O)[C@@H](O)[SiH3] and 2-pyridone, O=c1cccc[nH]1, H···O**

distance (Å)  energy (kJ/mol)
1.51          -42
1.71          -59
1.91          -63
2.11          -61
2.31          -56
2.61          -46
2.91          -37
3.41          -25
3.91          -16
4.91          -7
5.91          -4
7.91          -1

**COC/C=C/F and ammonia, N, O···H**

distance (Å)  energy (kJ/mol)
1.79          -7
1.99          -16
2.19          -18
2.39          -16
2.59          -14
2.89          -11
3.19          -8
3.69          -5
4.19          -3
5.19          -1
6.19          0
8.19          0

**NC(=O)C#[N+][O-] and pyrrole, c1cc[nH]c1, N···N**

distance (Å)  energy (kJ/mol)
2.56          -23
2.76          -41
2.96          -45
3.16          -43
3.36          -38
3.66          -30
3.96          -23
4.46          -15
4.96          -10
5.96          -5
6.96          -3
8.96          -1

**[O-][N+]#CS and acetylene, C#C, N···C**

distance (Å)  energy (kJ/mol)
2.72          -9
2.92          -16
3.12          -18
3.32          -17
3.52          -15
3.82          -12
4.12          -9
4.62          -6
5.12          -4
6.12          -2
7.12          -1
9.12          0

**acetylene, C#C and pyrrole, c1cc[nH]c1, C···C**

distance (Å)  energy (kJ/mol)
3.10          -8
3.30          -14
3.50          -15
3.70          -15
3.90          -13
4.20          -10
4.50          -8
5.00          -5
5.50          -3
6.50          -1
7.50          -1
9.50          0

**C=CCOC=N and methylamine, CN, N···N**

distance (Å)  energy (kJ/mol)
2.82          -10
3.02          -18
3.22          -19
3.42          -18
3.62          -16
3.92          -13
4.22          -9
4.72          -6
5.22          -3
6.22          -1
7.22          -1
9.22          0